## Enthalpies of homolysis, calculated (gas phase, 298.15 K, from a machine-learned potential, ±0.4 kcal/mol)

### CCC(=N)OCS

| bond | radicals formed | enthalpy of homolysis (kcal/mol) |
| --- | --- | --- |
| C-H | [CH2]CC(=N)OCS + hydrogen atom, [H] | 102.1 |
| N-H | CCC(=[N])OCS + hydrogen atom, [H] | 98.5 |
| C-O | CC[C]=N + [O]CS | 97.7 |
| C-H | CCC(=N)O[CH]S + hydrogen atom, [H] | 97.2 |
| C-C | ethyl radical, [CH2]C + N=[C]OCS | 94.6 |
| C-H | C[CH]C(=N)OCS + hydrogen atom, [H] | 92.1 |
| S-H | CCC(=N)OC[S] + hydrogen atom, [H] | 87.7 |
| C-C | methyl radical, [CH3] + [CH2]C(=N)OCS | 83.8 |
| C-S | [CH2]OC(=N)CC + sulfanyl radical, [SH] | 75.1 |
| C-O | CCC(=N)[O] + [CH2]S | 74.0 |

### CCCC(=N)OCS

| bond | radicals formed | enthalpy of homolysis (kcal/mol) |
| --- | --- | --- |
| C-H | [CH2]CCC(=N)OCS + hydrogen atom, [H] | 101.8 |
| C-H | C[CH]CC(=N)OCS + hydrogen atom, [H] | 99.4 |
| N-H | CCCC(=[N])OCS + hydrogen atom, [H] | 98.5 |
| C-O | CCC[C]=N + [O]CS | 97.9 |
| C-H | CCCC(=N)O[CH]S + hydrogen atom, [H] | 96.8 |
| C-C | [CH2]CC + N=[C]OCS | 95.2 |
| C-H | CC[CH]C(=N)OCS + hydrogen atom, [H] | 92.7 |
| C-C | methyl radical, [CH3] + [CH2]CC(=N)OCS | 90.3 |
| S-H | CCCC(=N)OC[S] + hydrogen atom, [H] | 87.7 |
| C-C | ethyl radical, [CH2]C + [CH2]C(=N)OCS | 83.1 |
| C-S | [CH2]OC(=N)CCC + sulfanyl radical, [SH] | 74.9 |
| C-O | CCCC(=N)[O] + [CH2]S | 74.4 |